**Conformers, calculated (gas phase, atoms numbered as in the SMILES, hydrogens last, ±0.1 kcal/mol)**

**C=Cc1c[nH]c2cc(Br)ccc12**

conformer: shape | ΔE (kcal/mol)
1: C1-C2-C3-C4 -177° | 0.00
2: C1-C2-C3-C4 0° | 0.79

**CN(C)/N=C/C=C/Oc1ccccc1**

1: C1-N2-N4-C5 153°; N4-C5-C6-C7 -179°; C6-C7-O8-C9 -150°; C7-O8-C9-C10 30° | 0.00
2: C1-N2-N4-C5 153°; N4-C5-C6-C7 -179°; C6-C7-O8-C9 -4°; C7-O8-C9-C10 -81° | 0.60
3: C1-N2-N4-C5 18°; N4-C5-C6-C7 -15°; C6-C7-O8-C9 -154°; C7-O8-C9-C10 27° | 2.24

**CN(C)/N=C\C=C\Oc1ccccc1**

1: C1-N2-N4-C5 -160°; N4-C5-C6-C7 -175°; C6-C7-O8-C9 -2°; C7-O8-C9-C10 -85° | 0.00
2: C1-N2-N4-C5 -83°; N4-C5-C6-C7 177°; C6-C7-O8-C9 0°; C7-O8-C9-C10 101° | 0.03
3: C1-N2-N4-C5 -81°; N4-C5-C6-C7 173°; C6-C7-O8-C9 -161°; C7-O8-C9-C10 35° | 0.10
4: C1-N2-N4-C5 82°; N4-C5-C6-C7 -175°; C6-C7-O8-C9 -159°; C7-O8-C9-C10 -149° | 0.15

**CC(=O)N[C@]1(/C=N/O)CCSC[C@]1(C=O)/C=N/c1ccc[nH]1**

1: C1-C2-N4-C5 172°; C2-N4-C5-C6 51°; N4-C5-C6-N7 89°; C6-N7-O8-H28 -179°; C12-C13-C14-O15 -26°; N4 on C5 equatorial; C6 on C5 axial; C14 on C13 equatorial; C16 on C13 axial; hydrogen bond N4-H···N17 1.95 Å | 0.00
2: C1-C2-N4-C5 -175°; C2-N4-C5-C6 -31°; N4-C5-C6-N7 133°; C6-N7-O8-H28 177°; C12-C13-C14-O15 -44°; N4 on C5 equatorial; C6 on C5 axial; C14 on C13 equatorial; C16 on C13 axial; hydrogen bond N4-H···N17 2.10 Å | 1.74
3: C1-C2-N4-C5 167°; C2-N4-C5-C6 165°; N4-C5-C6-N7 -113°; C6-N7-O8-H28 -180°; C12-C13-C14-O15 129°; N4 on C5 equatorial; C6 on C5 axial; C14 on C13 equatorial; C16 on C13 axial | 3.21
4: C1-C2-N4-C5 168°; C2-N4-C5-C6 160°; N4-C5-C6-N7 108°; C6-N7-O8-H28 -179°; C12-C13-C14-O15 -23°; N4 on C5 equatorial; C6 on C5 axial; C14 on C13 equatorial; C16 on C13 axial | 3.88
5: C1-C2-N4-C5 -22°; C2-N4-C5-C6 60°; N4-C5-C6-N7 -121°; C6-N7-O8-H28 179°; C12-C13-C14-O15 7°; N4 on C5 equatorial; C6 on C5 axial; C14 on C13 equatorial; C16 on C13 axial; hydrogen bond N4-H···N17 1.93 Å | 4.53

**CC(=O)N[C@]1(/C=N/O)CCSC[C@]1(C=O)/C=N\c1ccc[nH]1**

1: C1-C2-N4-C5 -177°; C2-N4-C5-C6 55°; N4-C5-C6-N7 110°; C6-N7-O8-H28 -180°; C12-C13-C14-O15 -43°; N4 on C5 equatorial; C6 on C5 axial; C14 on C13 equatorial; C16 on C13 axial | 0.00
2: C1-C2-N4-C5 180°; C2-N4-C5-C6 54°; N4-C5-C6-N7 103°; C6-N7-O8-H28 -180°; C12-C13-C14-O15 -34°; N4 on C5 equatorial; C6 on C5 axial; C14 on C13 equatorial; C16 on C13 axial | 0.39
3: C1-C2-N4-C5 177°; C2-N4-C5-C6 175°; N4-C5-C6-N7 -8°; C6-N7-O8-H28 180°; C12-C13-C14-O15 158°; hydrogen bond N22-H···O15 1.84 Å | 1.83
4: C1-C2-N4-C5 -164°; C2-N4-C5-C6 61°; N4-C5-C6-N7 16°; C6-N7-O8-H28 177°; C12-C13-C14-O15 177°; N4 on C5 axial; C6 on C5 equatorial; C14 on C13 axial; C16 on C13 equatorial | 1.86
5: C1-C2-N4-C5 172°; C2-N4-C5-C6 56°; N4-C5-C6-N7 -147°; C6-N7-O8-H28 -178°; C12-C13-C14-O15 30°; N4 on C5 equatorial; C6 on C5 axial; C14 on C13 equatorial; C16 on C13 axial | 2.73

**CC(=O)N[C@]1(/C=N/O)CCSC[C@@]1(C=O)/C=N/c1ccc[nH]1**

1: C1-C2-N4-C5 168°; C2-N4-C5-C6 52°; N4-C5-C6-N7 -148°; C6-N7-O8-H28 -176°; C12-C13-C14-O15 -152°; N4 on C5 equatorial; C6 on C5 axial; C14 on C13 axial; C16 on C13 equatorial; hydrogen bond N4-H···O15 1.96 Å | 0.00
2: C1-C2-N4-C5 -178°; C2-N4-C5-C6 -30°; N4-C5-C6-N7 -92°; C6-N7-O8-H28 -179°; C12-C13-C14-O15 -142°; N4 on C5 equatorial; C6 on C5 axial; C14 on C13 axial; C16 on C13 equatorial; hydrogen bond N4-H···O15 2.28 Å | 0.03
3: C1-C2-N4-C5 -168°; C2-N4-C5-C6 -40°; N4-C5-C6-N7 -88°; C6-N7-O8-H28 -178°; C12-C13-C14-O15 -136°; N4 on C5 equatorial; C6 on C5 axial; C14 on C13 axial; C16 on C13 equatorial; hydrogen bond N4-H···O15 2.23 Å | 0.06
4: C1-C2-N4-C5 168°; C2-N4-C5-C6 47°; N4-C5-C6-N7 82°; C6-N7-O8-H28 -178°; C12-C13-C14-O15 -151°; N4 on C5 equatorial; C6 on C5 axial; C14 on C13 axial; C16 on C13 equatorial; hydrogen bond N4-H···O15 1.99 Å | 1.29
5: C1-C2-N4-C5 169°; C2-N4-C5-C6 -73°; N4-C5-C6-N7 -11°; C6-N7-O8-H28 -177°; C12-C13-C14-O15 -66° | 6.63